Conformers, calculated (isolated molecules, atoms numbered as in the SMILES, hydrogens last, ±0.4 kJ/mol)

c1ccc(Cc2ccc3ccccc3n2)cc1

conformer	shape	energy above the lowest (kJ/mol)
1	C3-C4-C5-C6 65°; C4-C5-C6-C7 71°	0.0
2	C3-C4-C5-C6 62°; C4-C5-C6-C7 75°	0.0
3	C3-C4-C5-C6 -116°; C4-C5-C6-C7 65°	0.0
4	C3-C4-C5-C6 64°; C4-C5-C6-C7 46°	0.7
5	C3-C4-C5-C6 96°; C4-C5-C6-C7 -86°	1.5

c1ccc(Cc2ccc3cccnc3c2)cc1

conformer	shape	energy above the lowest (kJ/mol)
1	C3-C4-C5-C6 118°; C4-C5-C6-C7 -60°	0.0
2	C3-C4-C5-C6 66°; C4-C5-C6-C7 57°	0.1
3	C3-C4-C5-C6 114°; C4-C5-C6-C7 -64°	0.2
4	C3-C4-C5-C6 73°; C4-C5-C6-C7 -105°	4.3